**Conformers of CO[C@@H]1C[C@H](SCS(N)(=O)=O)C[C@H]1Br, calculated (isolated molecules, atoms numbered as in the SMILES, hydrogens last, ±0.1 kcal/mol)**

| conformer | shape | relative energy (kcal/mol) |
| --- | --- | --- |
| 1 | C1-O2-C3-C4 -80°; C4-C5-S6-C7 64°; C5-S6-C7-S8 76°; S6-C7-S8-N9 54°; C7-S8-N9-H24 -60° | 0.00 |
| 2 | C1-O2-C3-C4 -164°; C4-C5-S6-C7 166°; C5-S6-C7-S8 -84°; S6-C7-S8-N9 -61°; C7-S8-N9-H24 101° | 0.10 |
| 3 | C1-O2-C3-C4 -173°; C4-C5-S6-C7 36°; C5-S6-C7-S8 72°; S6-C7-S8-N9 63°; C7-S8-N9-H24 -102° | 0.65 |
| 4 | C1-O2-C3-C4 -164°; C4-C5-S6-C7 56°; C5-S6-C7-S8 73°; S6-C7-S8-N9 179°; C7-S8-N9-H24 -118° | 1.29 |
| 5 | C1-O2-C3-C4 -163°; C4-C5-S6-C7 169°; C5-S6-C7-S8 -83°; S6-C7-S8-N9 179°; C7-S8-N9-H24 119° | 1.38 |